Computed conformers (isolated molecules, atoms numbered as in the SMILES, hydrogens last, ±0.4 kJ/mol):

Fc1nccc(OC(F)(F)F)n1

conformer: shape, energy above the lowest (kJ/mol)
- 1: C5-C6-O7-C8 -180°; C6-O7-C8-F9 -180°, 0.00
- 2: C5-C6-O7-C8 0°; C6-O7-C8-F9 -180°, 5.66

N#CCc1ccnc(Cc2ccccc2)n1

- 1: C2-C3-C4-C5 -2°; N7-C8-C9-C10 90°; C8-C9-C10-C11 92°, 0.00
- 2: C2-C3-C4-C5 1°; N7-C8-C9-C10 94°; C8-C9-C10-C11 87°, 0.09
- 3: C2-C3-C4-C5 0°; N7-C8-C9-C10 -94°; C8-C9-C10-C11 80°, 0.09
- 4: C2-C3-C4-C5 -3°; N7-C8-C9-C10 -99°; C8-C9-C10-C11 85°, 0.26

N#CCc1ccnc(OC(F)(F)F)n1

- 1: C2-C3-C4-C5 0°; N7-C8-O9-C10 180°; C8-O9-C10-F11 -61°, 0.00
- 2: C2-C3-C4-C5 -2°; N7-C8-O9-C10 -1°; C8-O9-C10-F11 -179°, 0.16

N#CCc1nccc(C2CCC2)n1

- 1: C2-C3-C4-N5 -92°; C7-C8-C9-C10 127°, 0.00
- 2: C2-C3-C4-N5 -106°; C7-C8-C9-C10 132°, 3.54
- 3: C2-C3-C4-N5 -105°; C7-C8-C9-C10 -24°, 3.97
- 4: C2-C3-C4-N5 -93°; C7-C8-C9-C10 126°, 4.48
- 5: C2-C3-C4-N5 -92°; C7-C8-C9-C10 52°, 4.80